**Snowman cut from zinc oxide, Zn10O10, heated, 1.5 ps at each temperature, calculated**

temperature (K),bonds left from before heating,pieces,outcome
300,100%,1,bends but holds
700,100%,1,bends but holds
1100,100%,1,bends but holds
1600,100%,1,bends but holds
2200,80%,1,rearranges